# Conformers of CC(=O)[C@H]1C[C@H]([C@@H](O)n2ncnc2O)C[C@@H](F)N1, calculated (gas phase, atoms numbered as in the SMILES, hydrogens last, from a machine-learned potential, ±0.004 eV)

conformer: shape | energy above the lowest (eV)
- 1: C1-C2-C4-C5 -170°; C5-C6-C7-O8 -61°; C6-C7-O8-H27 92°; C6-C7-N9-N10 -94°; N12-C13-O14-H29 2°; C2 on C4 axial; C7 on C6 equatorial; F17 on C16 axial; hydrogen bond O8-H···N10 2.12 Å | 0.000
- 2: C1-C2-C4-C5 29°; C5-C6-C7-O8 -50°; C6-C7-O8-H27 -168°; C6-C7-N9-N10 1°; N12-C13-O14-H29 1°; C2 on C4 axial; C7 on C6 equatorial; F17 on C16 axial | 0.058
- 3: C1-C2-C4-C5 61°; C5-C6-C7-O8 -58°; C6-C7-O8-H27 101°; C6-C7-N9-N10 -99°; N12-C13-O14-H29 -1°; hydrogen bond O8-H···N10 2.05 Å; hydrogen bond N18-H···O3 2.13 Å | 0.114
- 4: C1-C2-C4-C5 72°; C5-C6-C7-O8 61°; C6-C7-O8-H27 57°; C6-C7-N9-N10 109°; N12-C13-O14-H29 1°; hydrogen bond N18-H···O3 2.12 Å | 0.141
- 5: C1-C2-C4-C5 25°; C5-C6-C7-O8 177°; C6-C7-O8-H27 -171°; C6-C7-N9-N10 98°; N12-C13-O14-H29 0°; C2 on C4 axial; C7 on C6 equatorial; F17 on C16 axial | 0.173